Reaction thermochemistry, calculated (gas phase, 298.15 K, from a machine-learned potential, ±0.6 kcal/mol)

reaction                                                                          heat of reaction (kcal/mol)  Gibbs energy of reaction (kcal/mol)  log10 K
C#CCC=CC(=O)CCN + chlorine (ClCl) → C#CCC=CC(=O)CC(N)Cl + hydrogen chloride (Cl)  -33.1                        -32.3                                23.6
C#CCC=CC(=O)CCN + water (O) → C#CCCC(O)C(=O)CCN                                   -8.6                         2.5                                  -1.8
C#CCC=CC(=O)CCN + hydrogen chloride (Cl) → C#CCCC(Cl)C(=O)CCN                     -11.9                        -0.8                                 0.6
C#CCC=CC(=O)CCN + hydrogen bromide (Br) → C#CCCC(Br)C(=O)CCN                      -14.7                        -3.5                                 2.6